## Bond dissociation enthalpies, calculated (gas phase, 298.15 K, some bonds left out, machine-learned potential, ±2 kJ/mol)

### OC1CCOC1

bond: radicals formed | bond dissociation enthalpy (kJ/mol)
C-O: hydroxyl radical ([OH]) + [CH]1CCOC1 | 394.8
O-H: [O]C1CCOC1 + hydrogen atom ([H]) | 442.6
C-H: O[C]1CCOC1 + hydrogen atom ([H]) | 403.4
C-H: OC1[CH]COC1 + hydrogen atom ([H]) | 413.1
C-H: OC1C[CH]OC1 + hydrogen atom ([H]) | 390.7
C-H: OC1[CH]OCC1 + hydrogen atom ([H]) | 387.7

### CN(C)C=[N+]=[N-]

C-N: methyl radical ([CH3]) + C[N]C=[N+]=[N-] | 199.5
C-N: C[N]C + [CH]=[N+]=[N-] | 307.2
C-H: [CH2]N(C)C=[N+]=[N-] + hydrogen atom ([H]) | 388.8
C-H: CN(C)[C]=[N+]=[N-] + hydrogen atom ([H]) | 331.5

### C#CN1CCC(C#N)C1

C-N: [C]#C + N#CC1CC[N]C1 | 464.6
C-C: C#CN1C[CH]CC1 + [C]#N | 488.1
C-H: [C]#CN1CCC(C#N)C1 + hydrogen atom ([H]) | 476.3
C-H: C#CN1[CH]CC(C#N)C1 + hydrogen atom ([H]) | 382.9
C-H: C#CN1C[CH]C(C#N)C1 + hydrogen atom ([H]) | 413.4
C-H: C#CN1CC[C](C#N)C1 + hydrogen atom ([H]) | 372.7
C-H: C#CN1[CH]C(C#N)CC1 + hydrogen atom ([H]) | 381.3

### CC(C)(C)NCC(=O)O

C-C: methyl radical ([CH3]) + C[C](C)NCC(=O)O | 344.5
C-N: tert-butyl radical (C[C](C)C) + [NH]CC(=O)O | 344.0
C-N: CC(C)(C)[NH] + [CH2]C(=O)O | 329.7
C-C: [CH2]NC(C)(C)C + O=[C]O | 356.2
C-O: CC(C)(C)NC[C]=O + hydroxyl radical ([OH]) | 457.9
C-H: [CH2]C(C)(C)NCC(=O)O + hydrogen atom ([H]) | 427.3
N-H: CC(C)(C)[N]CC(=O)O + hydrogen atom ([H]) | 401.2
C-H: CC(C)(C)N[CH]C(=O)O + hydrogen atom ([H]) | 327.5

### O=Cc1cc(Cl)cc(-c2ccccc2)c1

C-C: formyl radical ([CH]=O) + Clc1c[c]cc(-c2ccccc2)c1 | 412.3
C-Cl: O=Cc1c[c]cc(-c2ccccc2)c1 + chlorine atom ([Cl]) | 403.5
C-C: O=Cc1c[c]cc(Cl)c1 + phenyl radical ([c]1ccccc1) | 495.7
C-H: O=[C]c1cc(Cl)cc(-c2ccccc2)c1 + hydrogen atom ([H]) | 381.5
C-H: O=Cc1[c]c(Cl)cc(-c2ccccc2)c1 + hydrogen atom ([H]) | 483.3
C-H: O=Cc1cc(Cl)[c]c(-c2ccccc2)c1 + hydrogen atom ([H]) | 478.4
C-H: O=Cc1cc(Cl)cc(-c2[c]cccc2)c1 + hydrogen atom ([H]) | 471.5
C-H: O=Cc1cc(Cl)cc(-c2c[c]ccc2)c1 + hydrogen atom ([H]) | 472.1
C-H: O=Cc1cc(Cl)cc(-c2cc[c]cc2)c1 + hydrogen atom ([H]) | 473.2
C-H: O=Cc1[c]c(-c2ccccc2)cc(Cl)c1 + hydrogen atom ([H]) | 476.9

### CC(=O)C=CC1CC1

C-C: methyl radical ([CH3]) + O=[C]C=CC1CC1 | 350.2
C-C: acetyl radical (C[C]=O) + [CH]=CC1CC1 | 402.2
C-C: [CH]=CC(C)=O + [CH]1CC1 | 462.9
C-H: [CH2]C(=O)C=CC1CC1 + hydrogen atom ([H]) | 402.0
C-H: CC(=O)[C]=CC1CC1 + hydrogen atom ([H]) | 461.2
C-H: CC(=O)C=[C]C1CC1 + hydrogen atom ([H]) | 443.9
C-H: CC(=O)C=C[C]1CC1 + hydrogen atom ([H]) | 386.3
C-H: CC(=O)C=CC1[CH]C1 + hydrogen atom ([H]) | 453.6

### CC(=O)NC(N)C(=O)OCc1ccccc1

C-C: methyl radical ([CH3]) + NC(N[C]=O)C(=O)OCc1ccccc1 | 372.5
C-N: acetyl radical (C[C]=O) + [NH]C(N)C(=O)OCc1ccccc1 | 402.9
C-N: CC([NH])=O + N[CH]C(=O)OCc1ccccc1 | 325.8
C-N: CC(=O)N[CH]C(=O)OCc1ccccc1 + amino radical ([NH2]) | 301.4
C-C: CC(=O)N[CH]N + O=[C]OCc1ccccc1 | 356.3
C-O: CC(=O)NC(N)[C]=O + [O]Cc1ccccc1 | 420.9
C-O: CC(=O)NC(N)C([O])=O + benzyl radical ([CH2]c1ccccc1) | 322.8
C-C: [CH2]OC(=O)C(N)NC(C)=O + phenyl radical ([c]1ccccc1) | 424.0
C-H: [CH2]C(=O)NC(N)C(=O)OCc1ccccc1 + hydrogen atom ([H]) | 413.7
N-H: CC(=O)[N]C(N)C(=O)OCc1ccccc1 + hydrogen atom ([H]) | 453.2
C-H: CC(=O)N[C](N)C(=O)OCc1ccccc1 + hydrogen atom ([H]) | 341.1
N-H: CC(=O)NC([NH])C(=O)OCc1ccccc1 + hydrogen atom ([H]) | 422.5
C-H: CC(=O)NC(N)C(=O)O[CH]c1ccccc1 + hydrogen atom ([H]) | 362.1
C-H: CC(=O)NC(N)C(=O)OCc1[c]cccc1 + hydrogen atom ([H]) | 471.6
C-H: CC(=O)NC(N)C(=O)OCc1c[c]ccc1 + hydrogen atom ([H]) | 468.2
C-H: CC(=O)NC(N)C(=O)OCc1cc[c]cc1 + hydrogen atom ([H]) | 472.1

### CN(C)CC(=O)CC#N

C-N: methyl radical ([CH3]) + C[N]CC(=O)CC#N | 330.6
C-N: C[N]C + [CH2]C(=O)CC#N | 307.1
C-C: [CH2]N(C)C + N#CC[C]=O | 327.9
C-C: CN(C)C[C]=O + [CH2]C#N | 311.1
C-C: [CH2]C(=O)CN(C)C + [C]#N | 472.4
C-H: [CH2]N(C)CC(=O)CC#N + hydrogen atom ([H]) | 387.7
C-H: CN(C)[CH]C(=O)CC#N + hydrogen atom ([H]) | 316.4
C-H: CN(C)CC(=O)[CH]C#N + hydrogen atom ([H]) | 377.1